## Computed conformers (gas phase, atoms numbered as in the SMILES, hydrogens last, machine-learned potential, ±0.4 kJ/mol)

### CN(C)c1cccnc1/N=N/c1n[nH]c(N)n1

{"conformer": "1", "shape": "C1-N2-C4-C5 124°; N8-C9-N10-N11 41°; N10-N11-C12-N13 -176°; N14-C15-N16-H28 -171°", "delta_e_kj_per_mol": 0.0}
{"conformer": "2", "shape": "C1-N2-C4-C5 9°; N8-C9-N10-N11 -41°; N10-N11-C12-N13 177°; N14-C15-N16-H28 -171°", "delta_e_kj_per_mol": 0.2}
{"conformer": "3", "shape": "C1-N2-C4-C5 -110°; N8-C9-N10-N11 -34°; N10-N11-C12-N13 178°; N14-C15-N16-H28 43°", "delta_e_kj_per_mol": 7.0}
{"conformer": "4", "shape": "C1-N2-C4-C5 11°; N8-C9-N10-N11 37°; N10-N11-C12-N13 26°; N14-C15-N16-H28 171°", "delta_e_kj_per_mol": 7.9}

### CC(=O)N[C@H]1CC[C@@H](C=O)CC1

{"conformer": "1", "shape": "C1-C2-N4-C5 173°; C2-N4-C5-C6 154°; C7-C8-C9-O10 132°; N4 on C5 equatorial; C9 on C8 axial", "delta_e_kj_per_mol": 0.0}
{"conformer": "2", "shape": "C1-C2-N4-C5 -179°; C2-N4-C5-C6 -65°; C7-C8-C9-O10 -16°; N4 on C5 equatorial; C9 on C8 axial", "delta_e_kj_per_mol": 10.0}
{"conformer": "3", "shape": "C1-C2-N4-C5 -12°; C2-N4-C5-C6 152°; C7-C8-C9-O10 -6°; N4 on C5 equatorial; C9 on C8 axial", "delta_e_kj_per_mol": 10.8}
{"conformer": "4", "shape": "C1-C2-N4-C5 -13°; C2-N4-C5-C6 151°; C7-C8-C9-O10 132°; N4 on C5 equatorial; C9 on C8 axial", "delta_e_kj_per_mol": 11.5}
{"conformer": "5", "shape": "C1-C2-N4-C5 -177°; C2-N4-C5-C6 77°; C7-C8-C9-O10 13°", "delta_e_kj_per_mol": 20.9}